# Bonds broken and formed, calculated (gas phase, 298.15 K, bond dissociation enthalpies in kcal/mol, from a machine-learned potential, ±0.6 kcal/mol)

Brc1nnsn1 + water, O → Oc1nnsn1 + hydrogen bromide, Br: ΔH -5.8 kcal/mol
  broken: C-Br in Brc1nnsn1 81.8, O-H in water, O 118.6
  formed: C-O in Oc1nnsn1 119.0, Br-H in hydrogen bromide, Br 87.2

CC(=O)OC(=O)CCC(=O)c1ccc(C#N)cc1 + chloromethane, CCl → methane, C + CC(=O)OC(=O)CCC(=O)c1ccc(C#N)c(Cl)c1: ΔH -2.6 kcal/mol
  broken: H-C in CC(=O)OC(=O)CCC(=O)c1ccc(C#N)cc1 114.7, C-Cl in chloromethane, CCl 83.6
  formed: H-C in methane, C 104.7, C-Cl in CC(=O)OC(=O)CCC(=O)c1ccc(C#N)c(Cl)c1 96.2

N#Cc1cc2cccc(O)c2[nH]1 + chloromethane, CCl → COc1cccc2cc(C#N)[nH]c12 + hydrogen chloride, Cl: ΔH 2.5 kcal/mol
  broken: O-H in N#Cc1cc2cccc(O)c2[nH]1 81.4, C-Cl in chloromethane, CCl 83.6
  formed: O-C in COc1cccc2cc(C#N)[nH]c12 59.5, H-Cl in hydrogen chloride, Cl 103.0